**Electron affinities of radicals (computed, isolated molecules, 298.15 K, machine-learned potential, ±0.4 kcal/mol)**

{"radical": "CSC1CC[N]C1", "anion": "CSC1CC[N-]C1", "electron_affinity_kcal_per_mol": 21.8}
{"radical": "C=CCCOC[CH]C#N", "anion": "C=CCCOC[CH-]C#N", "electron_affinity_kcal_per_mol": 41.9}
{"radical": "CCOCOCCC[O]", "anion": "CCOCOCCC[O-]", "electron_affinity_kcal_per_mol": 42.6}
{"radical": "N#C[CH]CC=O", "anion": "N#C[CH-]CC=O", "electron_affinity_kcal_per_mol": 44.3}
{"radical": "N#CC[CH]C=O", "anion": "N#CC[CH-]C=O", "electron_affinity_kcal_per_mol": 55.8}
{"radical": "N#Cc1cc([NH])no1", "anion": "N#Cc1cc([NH-])no1", "electron_affinity_kcal_per_mol": 60.9}
{"radical": "CSCOCC([NH])=O", "anion": "CSCOCC([NH-])=O", "electron_affinity_kcal_per_mol": 72.3}
{"radical": "O=C[CH]C=S", "anion": "O=C[CH-]C=S", "electron_affinity_kcal_per_mol": 72.6}